Enthalpies of homolysis of CS(=O)(=O)CNC(=O)NCCl (calculated, isolated molecules, 298.15 K, from a machine-learned potential, ±2 kJ/mol):

bond	radicals formed	enthalpy of homolysis (kJ/mol)
C-S	C[S](=O)=O + [CH2]NC(=O)NCCl	282.7
C-S	methyl radical ([CH3]) + O=C(NCCl)NC[S](=O)=O	303.1
C-Cl	[CH2]NC(=O)NCS(C)(=O)=O + chlorine atom ([Cl])	333.1
C-N	CS(=O)(=O)CNC([NH])=O + [CH2]Cl	385.0
C-H	CS(=O)(=O)[CH]NC(=O)NCCl + hydrogen atom ([H])	394.1
C-H	CS(=O)(=O)CNC(=O)N[CH]Cl + hydrogen atom ([H])	403.4
C-N	[CH2]S(C)(=O)=O + [NH]C(=O)NCCl	403.5
C-N	CS(=O)(=O)CN[C]=O + [NH]CCl	405.6
C-N	CS(=O)(=O)C[NH] + O=[C]NCCl	411.4
C-H	[CH2]S(=O)(=O)CNC(=O)NCCl + hydrogen atom ([H])	437.7
N-H	CS(=O)(=O)CNC(=O)[N]CCl + hydrogen atom ([H])	445.9
N-H	CS(=O)(=O)C[N]C(=O)NCCl + hydrogen atom ([H])	446.3